(CaS)5 clusters (from a machine-learned potential, ±0.5 kcal/mol), calculated:

isomer: A, B, C, D, E, F
shape: compact, compact, compact, compact, compact, flat
neighbours per atom: 3.2, 3.0, 3.0, 3.2, 3.2, 2.6
relative energy (kcal/mol): 0, 6, 7, 12, 19, 45

Isomer A (Å):
10
Ca5S5
Ca      1.070     -0.117      2.114
S       2.210      2.021      1.284
Ca      0.343     -0.286     -2.934
S       1.650      1.890     -2.600
Ca      0.343      2.325     -0.442
S       2.773     -1.863      1.334
Ca      1.076     -2.729     -0.377
S       2.212     -1.994     -2.551
Ca      2.953      0.119     -0.744
S      -0.426     -0.364     -0.242

Neighbours:
Ca: 4 with 3 S, 1 with 4 S
S: 4 with 3 Ca, 1 with 4 Ca

Isomer B (Å):
10
Ca5S5
S      -0.611     -0.770     -1.629
S       2.836      1.196     -2.529
Ca      0.442      1.837     -2.071
S      -0.305      2.517      0.360
Ca     -2.056      0.600      0.250
Ca     -0.238     -2.478      0.481
Ca      1.090      0.462      1.465
S      -1.206     -0.835      2.227
Ca      2.196     -1.146     -1.856
S       2.276     -1.855      0.678

Neighbours:
Ca: 5 with 3 S
S: 3 with 3 Ca, 1 with 4 Ca, 1 with 2 Ca

Isomer C (Å):
atom,x,y,z
Ca,0.303,1.979,0.546
Ca,-1.640,-0.551,1.918
Ca,-1.183,-0.473,-1.523
S,-2.210,1.327,0.102
S,3.996,-2.106,-0.253
Ca,1.622,-1.534,0.751
S,1.289,0.609,-1.562
S,-0.906,-2.402,0.193
S,0.758,0.357,2.522
Ca,3.624,-0.445,-1.996

Neighbours:
Ca: 3 with 3 S, 1 with 4 S, 1 with 2 S
S: 3 with 3 Ca, 1 with 2 Ca, 1 with 4 Ca